Enthalpies of isomers, computed (isolated molecules, 298.15 K)

C11H17N (±0.5 kcal/mol):

isomer                       enthalpy above the lowest of these (kcal/mol)
CC(C)(C)C1=CCC[C@@H]1CC#N    0.0
N#CC[C@H]1CC[C@H](C2CC2)CC1  5.9
CC(C)(C)/C=C(\CC#N)C1CC1     26.5
CC#C[C@@H]1C=CCC[C@H]1N(C)C  49.1

C7H11NO3 (±0.2 kcal/mol):

isomer                       enthalpy above the lowest of these (kcal/mol)
CCC(=O)/C=C\[C@@H](O)C(N)=O  0.0
CCC(=O)/C=C/[C@@H](O)C(N)=O  3.4

C13H16O3 (±0.3 kcal/mol):

isomer                                 enthalpy above the lowest of these (kcal/mol)
C=C[C@@H](CC(=O)O)C[C@H](C=C)c1ccco1   0.0
C=C[C@@H](CC(=O)O)C[C@@H](C=C)c1ccco1  0.8

C12H12FNO (±0.2 kcal/mol):

isomer                         enthalpy above the lowest of these (kcal/mol)
NC(=O)/C(=C/c1ccc(F)cc1)C1CC1  0.0
NC(=O)/C(=C\c1ccc(F)cc1)C1CC1  0.9

C17H22N4S (±0.3 kcal/mol):

isomer                                            enthalpy above the lowest of these (kcal/mol)
C[C@@H]1CCC[C@H](Cc2[nH]nc(/N=N/c3ccccc3)c2S)C1   0.0
C[C@@H]1CCC[C@@H](Cc2[nH]nc(/N=N/c3ccccc3)c2S)C1  1.0
C[C@@H]1CCC[C@H](Cc2[nH]nc(/N=N\c3ccccc3)c2S)C1   10.2
C[C@@H]1CCC[C@@H](Cc2[nH]nc(/N=N\c3ccccc3)c2S)C1  10.9

C9H20NO3P (±0.2 kcal/mol):

isomer                                enthalpy above the lowest of these (kcal/mol)
CCO[C@@H]1[C@@H](P(C)C)OCC[C@]1(N)O   0.0
CCO[C@@H]1[C@@H](P(C)C)OCC[C@@]1(N)O  1.8
CCO[C@@H]1[C@H](P(C)C)OCC[C@]1(N)O    2.0
CCO[C@@H]1[C@H](P(C)C)OCC[C@@]1(N)O   2.1

C11H12FNO (±0.6 kcal/mol):

isomer                            enthalpy above the lowest of these (kcal/mol)
Cc1ccc(CC(=O)/N=C\CF)cc1          0.0
NC/C=C/C(=O)Cc1ccc(F)cc1          6.1
C=C(N)CO/C=C\c1ccc(F)cc1          19.8
CC(=O)C[N@@]1C[C@@H]1c1ccc(F)cc1  20.0
C=C(CO/C=C/CF)c1ccncc1            31.3
C=CO[C@@H](/C=C/CF)c1ccncc1       32.7

C9H15NO2 (±0.2 kcal/mol):

isomer                          enthalpy above the lowest of these (kcal/mol)
CC(=O)N[C@@H]1CCC[C@H]1C(C)=O   0.0
CC(=O)N[C@@H]1CCC[C@@H]1C(C)=O  0.2